**Conformers, calculated (isolated molecules, atoms numbered as in the SMILES, hydrogens last, ±0.4 kJ/mol)**

**c1ccc(C[C@@H]2CC[C@H]3OCNC[C@H]3NC2)cc1**

conformer: shape | ΔE (kJ/mol)
1: C3-C4-C5-C6 -71°; C4-C5-C6-C7 -59°; C8 on C9 axial; N15 on C14 equatorial | 0.0
2: C3-C4-C5-C6 -108°; C4-C5-C6-C7 -173°; C8 on C9 axial; N15 on C14 equatorial | 2.7
3: C3-C4-C5-C6 -108°; C4-C5-C6-C7 -176°; C8 on C9 axial; N15 on C14 equatorial | 2.7
4: C3-C4-C5-C6 70°; C4-C5-C6-C7 -173° | 7.3
5: C3-C4-C5-C6 90°; C4-C5-C6-C7 64°; C8 on C9 axial; N15 on C14 equatorial | 8.2

**c1ccc(C[C@@H]2CC[C@@H]3SCN[C@@H]23)cc1**

1: C3-C4-C5-C6 -96°; C4-C5-C6-C7 64° | 0.0
2: C3-C4-C5-C6 101°; C4-C5-C6-C7 -67° | 1.6
3: C3-C4-C5-C6 -99°; C4-C5-C6-C7 -170° | 4.6
4: C3-C4-C5-C6 69°; C4-C5-C6-C7 174° | 8.5

**c1ccc(C[C@@H]2CC[C@H]3SCN[C@H]23)cc1**

1: C3-C4-C5-C6 -67°; C4-C5-C6-C7 -64° | 0.0
2: C3-C4-C5-C6 57°; C4-C5-C6-C7 178° | 3.1
3: C3-C4-C5-C6 -79°; C4-C5-C6-C7 66° | 6.8

**c1ccc(C[C@@H]2CCC[C@@H]3CCCC[C@@H]32)cc1**

1: C3-C4-C5-C6 66°; C4-C5-C6-C7 -175°; C5 on C6 equatorial; C11 on C10 equatorial; C14 on C15 axial; C9 on C10 axial; C6 on C15 equatorial | 0.0
2: C3-C4-C5-C6 103°; C4-C5-C6-C7 -68°; C5 on C6 equatorial; C11 on C10 equatorial; C14 on C15 axial; C9 on C10 axial; C6 on C15 equatorial | 1.2
3: C3-C4-C5-C6 85°; C4-C5-C6-C7 2°; C5 on C6 equatorial; C11 on C10 equatorial; C14 on C15 axial; C9 on C10 axial; C6 on C15 equatorial | 20.6
4: C3-C4-C5-C6 65°; C4-C5-C6-C7 -175° | 23.5
5: C3-C4-C5-C6 109°; C4-C5-C6-C7 -62° | 25.4

**c1ccc(C[C@@H]2CCC[C@H]3CCCC[C@@H]32)cc1**

1: C3-C4-C5-C6 108°; C4-C5-C6-C7 -58°; C5 on C6 axial; C11 on C10 equatorial; C14 on C15 equatorial; C9 on C10 equatorial; C6 on C15 equatorial | 0.0
2: C3-C4-C5-C6 54°; C4-C5-C6-C7 -152°; C5 on C6 axial; C11 on C10 equatorial; C14 on C15 equatorial; C9 on C10 equatorial; C6 on C15 equatorial | 6.7
3: C3-C4-C5-C6 92°; C4-C5-C6-C7 56°; C5 on C6 axial; C11 on C10 equatorial; C14 on C15 equatorial; C9 on C10 equatorial; C6 on C15 equatorial | 15.3
4: C3-C4-C5-C6 105°; C4-C5-C6-C7 -62° | 28.2
5: C3-C4-C5-C6 48°; C4-C5-C6-C7 -172° | 30.1

**c1ccc(C[C@@H]2CCC[C@H]3CCCC[C@H]32)cc1**

1: C3-C4-C5-C6 105°; C4-C5-C6-C7 -63° | 0.0
2: C3-C4-C5-C6 -70°; C4-C5-C6-C7 -68° | 0.6
3: C3-C4-C5-C6 89°; C4-C5-C6-C7 61° | 2.3
4: C3-C4-C5-C6 89°; C4-C5-C6-C7 63° | 4.2